Reaction thermochemistry (computed, gas phase, 298.15 K, ±1.7 to 4 kJ/mol):

| reaction | type | ΔH (kJ/mol) |
| --- | --- | --- |
| NC(O)CF + methane (C) -> CCF + NCO | exchange of groups with methane | 29 |
| NC(O)CF -> NC(=O)CF + hydrogen ([H][H]) | loss of hydrogen from the alcohol | 11 |
| NC(O)COC(F)(F)F -> NC=COC(F)(F)F + water (O) | loss of water | 52 |
| NC(O)COC(F)(F)F + methane (C) -> CCOC(F)(F)F + NCO | exchange of groups with methane | 28 |
| NC(O)CS -> NC=CS + water (O) | loss of water | 43 |
| NC(O)CS + methane (C) -> CC(N)O + methanethiol (CS) | exchange of groups with methane | 21 |
| NC(O)Cc1ccc(C(F)(F)F)cc1 + nitric acid (O[N+](=O)[O-]) -> NC(O)Cc1ccc(C(F)(F)F)c([N+](=O)[O-])c1 + water (O) | nitration of the aromatic ring with nitric acid | -93 |
| NC(O)Cc1ccc(C(F)(F)F)cc1 + methane (C) -> CCc1ccc(C(F)(F)F)cc1 + NCO | exchange of groups with methane | 33 |
| NC(O)Cc1ccc(Cl)cc1 + chlorine (ClCl) -> NC(O)C(Cl)c1ccc(Cl)cc1 + hydrogen chloride (Cl) | chlorination of a saturated carbon | -120 |
| NC(O)Cc1ccc(Cl)cc1 + chlorine (ClCl) -> NC(O)Cc1ccc(Cl)c(Cl)c1 + hydrogen chloride (Cl) | chlorination of the aromatic ring | -114 |
| NCC(N)(O)CF + chlorine (ClCl) -> NC(Cl)C(N)(O)CF + hydrogen chloride (Cl) | chlorination of a saturated carbon | -142 |
| NCC(N)(O)CF + chlorine (ClCl) -> NCC(N)(O)C(F)Cl + hydrogen chloride (Cl) | chlorination of a saturated carbon | -128 |
| NCC(N)(O)CO + chlorine (ClCl) -> NCC(N)(O)C(O)Cl + hydrogen chloride (Cl) | chlorination of a saturated carbon | -139 |
| NCC(N)(O)CO + methane (C) -> CC(N)(O)CO + methylamine (CN) | exchange of groups with methane | 32 |
| Nc1ccc(C(N)(O)CC=O)cc1 + water (O) -> Nc1ccc(C(N)(O)CC(O)O)cc1 | hydration of the carbonyl group | -33 |
| Nc1ccc(C(N)(O)CC=O)cc1 + chlorine (ClCl) -> Nc1ccc(C(N)(O)CC=O)c(Cl)c1 + hydrogen chloride (Cl) | chlorination of the aromatic ring | -109 |
| Nc1ccc(C(N)(O)CF)cc1 + chlorine (ClCl) -> Nc1ccc(C(N)(O)CF)cc1Cl + hydrogen chloride (Cl) | chlorination of the aromatic ring | -128 |
| Nc1ccc(C(N)(O)CF)cc1 + chlorine (ClCl) -> Nc1ccc(C(N)(O)CF)c(Cl)c1 + hydrogen chloride (Cl) | chlorination of the aromatic ring | -107 |
| Nc1ccc(C(N)(O)CO)cc1 + nitric acid (O[N+](=O)[O-]) -> Nc1ccc(C(N)(O)CO)c([N+](=O)[O-])c1 + water (O) | nitration of the aromatic ring with nitric acid | -107 |
| Nc1ccc(C(N)(O)CO)cc1 -> NC(=CO)c1ccc(N)cc1 + water (O) | loss of water | 45 |
| Nc1ccc(CC(N)(O)B(O)O)cc1 + methane (C) -> CCc1ccc(N)cc1 + NC(O)B(O)O | exchange of groups with methane | 37 |
| Nc1ccc(CC(N)(O)B(O)O)cc1 + chlorine (ClCl) -> Nc1ccc(CC(N)(O)B(O)O)c(Cl)c1 + hydrogen chloride (Cl) | chlorination of the aromatic ring | -123 |
| Nc1ccc(CC(N)(O)Br)cc1 + methane (C) -> CCc1ccc(N)cc1 + NC(O)Br | exchange of groups with methane | 41 |
| Nc1ccc(CC(N)(O)Br)cc1 + nitric acid (O[N+](=O)[O-]) -> Nc1ccc(CC(N)(O)Br)cc1[N+](=O)[O-] + water (O) | nitration of the aromatic ring with nitric acid | -134 |